## Isomers (computed, isolated molecules, 298.15 K)

### C18H12N4OS (±1 kcal/mol)

isomer	relative enthalpy (kcal/mol)
O=C(c1ccc2cncnc2c1)c1cc2c(c3nnsc13)CCC2	0.0
O=C(Nc1ccncc1)c1nccnc1C#Cc1cccc(S)c1	29.8

### C10H15NS2 (±0.6 kcal/mol)

isomer	relative enthalpy (kcal/mol)
Cc1ccc(CSSCCN)cc1	0.0
CC(C)CSSCc1ccncc1	1.4
CS[C@H]1CCc2c(csc2C)NC1	9.8
CN(C)CSSCc1ccccc1	11.9

### C10H21N (±0.2 kcal/mol)

isomer	relative enthalpy (kcal/mol)
CC[C@H]1CCCC[C@@H]1N(C)C	0.0
CC[C@H]1CCCC[C@H]1N(C)C	1.6